## Isomers (computed, gas phase, 298.15 K, ±0.008 eV)

### C6H13NOS

{"isomer": "CCC/C(=N\\C)[S@](C)=O", "delta_h_relative_to_the_lowest_isomer_listed_ev": 0.000}
{"isomer": "CCC/C(=N/C)[S@](C)=O", "delta_h_relative_to_the_lowest_isomer_listed_ev": 0.045}

### C5H8N2O2

{"isomer": "N[C@H]1C[C@@H]1/C=C/[N+](=O)[O-]", "delta_h_relative_to_the_lowest_isomer_listed_ev": 0.000}
{"isomer": "N[C@H]1C[C@H]1/C=C/[N+](=O)[O-]", "delta_h_relative_to_the_lowest_isomer_listed_ev": 0.011}
{"isomer": "N[C@H]1C[C@H]1/C=C\\[N+](=O)[O-]", "delta_h_relative_to_the_lowest_isomer_listed_ev": 0.085}
{"isomer": "N[C@H]1C[C@@H]1/C=C\\[N+](=O)[O-]", "delta_h_relative_to_the_lowest_isomer_listed_ev": 0.109}

### C9H15NS

{"isomer": "C=C[C@H](N/C=C\\SC)C1CC1", "delta_h_relative_to_the_lowest_isomer_listed_ev": 0.000}
{"isomer": "C=C[C@H](N/C=C/SC)C1CC1", "delta_h_relative_to_the_lowest_isomer_listed_ev": 0.077}